Calculated positions (Å) and forces (eV/Å, ±0.009), a distorted molecule. Atoms in the order of the SMILES, hydrogens last

**NCc1cccc(/C=C\c2ccccc2)c1**

Energy above the relaxed shape: 5.804 eV

31
positions, forces
N 2.211 -0.271 2.193 -4.344 0.280 1.767
C 2.410 -1.164 1.094 4.701 -3.159 2.569
C 1.333 -1.777 0.392 -2.317 1.625 -2.751
C 0.767 -3.028 0.618 2.175 -3.363 3.552
C -0.364 -3.568 0.090 -2.221 2.042 -3.391
C -1.034 -2.678 -0.892 1.294 -3.885 2.994
C -0.502 -1.487 -1.086 0.581 5.710 -3.975
C -1.182 -0.532 -2.179 -0.475 -4.815 -0.214
C -1.472 0.732 -2.126 2.252 1.448 3.055
C -0.901 1.572 -0.942 -3.774 -3.269 -3.759
C -1.286 1.207 0.291 -0.897 0.244 6.639
C -1.051 2.043 1.495 1.364 2.109 -15.493
C -0.488 3.288 1.165 0.253 -1.177 -0.017
C -0.117 3.703 -0.054 -0.369 0.241 -6.440
C -0.510 2.770 -1.235 3.909 7.123 3.215
C 0.732 -0.966 -0.585 -4.293 -10.416 3.312
H 1.486 0.444 1.890 1.336 -0.507 0.095
H 1.523 -0.819 2.818 1.562 0.955 -0.507
H 3.173 -0.703 0.535 0.388 0.646 -1.663
H 3.065 -2.045 1.539 -1.165 1.376 -0.512
H 1.336 -3.741 1.363 -0.911 1.608 -1.300
H -0.866 -4.549 0.109 1.121 0.369 0.869
H -1.827 -3.132 -1.418 -1.029 0.254 -0.618
H -1.637 -1.097 -3.044 0.620 0.406 0.947
H -2.012 1.199 -2.884 -0.661 0.871 -1.053
H -1.917 0.341 0.472 0.515 -0.251 -0.344
H -1.095 1.850 2.363 -1.473 -3.243 11.360
H -0.187 3.914 1.892 0.613 1.954 2.966
H 0.370 4.772 -0.441 -1.386 -2.939 1.750
H -0.281 3.232 -2.166 -0.143 -0.437 -0.913
H 0.977 -0.107 -0.812 2.772 8.201 -2.138